Vibrations, calculated (isolated molecules, harmonic):

NS(=O)(=O)[C@H]1CC[C@H](NC(=O)Nc2cnc3ccccc3c2)C1, C15H18N4O3S

Frequencies (harmonic, cm-1): 13, 17, 32, 42, 69, 77, 96, 105, 133, 175, 183, 192, 202, 246, 259, 291, 312, 320, 371, 381, 393, 419, 421, 433, 436, 478, 482, 512, 530, 535, 547, 560, 619, 640, 644, 652, 685, 753, 757, 765, 782, 789, 796, 807, 855, 876, 897, 914, 916, 930, 937, 940, 949, 959, 978, 998, 999, 1007, 1036, 1046, 1085, 1091, 1094, 1104, 1142, 1157, 1175, 1184, 1200, 1210, 1226, 1234, 1245, 1262, 1282, 1301, 1303, 1318, 1331, 1356, 1369, 1376, 1393, 1401, 1402, 1418, 1451, 1486, 1491, 1499, 1503, 1514, 1534, 1578, 1594, 1619, 1655, 1665, 1769, 3056, 3070, 3072, 3084, 3108, 3110, 3116, 3129, 3158, 3178, 3190, 3201, 3211, 3241, 3536, 3602, 3628, 3647
Zero-point energy: 864.5 kJ/mol
Entropy at 298.15 K (vibrations below 60 cm^-1 counted as 60): 621.5 J/(mol K)
Rotational constants (GHz): 0.746, 0.075, 0.073

NS(=O)(=O)[C@H]1CC[C@H](O)CCN1, C6H14N2O3S

Frequencies (harmonic, cm-1): 59, 74, 116, 181, 210, 223, 246, 264, 282, 296, 305, 342, 385, 410, 422, 478, 509, 537, 576, 596, 664, 679, 742, 789, 869, 882, 908, 922, 960, 1042, 1060, 1066, 1085, 1090, 1107, 1143, 1174, 1185, 1225, 1240, 1253, 1294, 1306, 1315, 1352, 1356, 1375, 1386, 1404, 1410, 1417, 1451, 1479, 1494, 1495, 1512, 1517, 1592, 2972, 3030, 3034, 3045, 3046, 3054, 3088, 3094, 3100, 3111, 3531, 3581, 3642, 3838
Zero-point energy: 579.7 kJ/mol
Entropy at 298.15 K (vibrations below 60 cm^-1 counted as 60): 452.8 J/(mol K)
Rotational constants (GHz): 1.886, 0.478, 0.433

NS(=O)(=O)[C@@H]1CC[C@@H](OC(F)(F)F)CC1, C7H12F3NO3S

Frequencies (harmonic, cm-1): 26, 43, 57, 72, 134, 150, 186, 225, 236, 250, 288, 293, 378, 385, 429, 433, 442, 455, 492, 508, 519, 576, 631, 650, 666, 682, 777, 810, 844, 889, 908, 922, 932, 993, 1016, 1047, 1075, 1089, 1090, 1128, 1139, 1179, 1179, 1184, 1241, 1249, 1278, 1293, 1319, 1320, 1332, 1342, 1368, 1375, 1396, 1397, 1407, 1435, 1493, 1501, 1507, 1516, 1594, 3034, 3039, 3044, 3046, 3050, 3061, 3105, 3112, 3116, 3117, 3537, 3648
Zero-point energy: 548.4 kJ/mol
Entropy at 298.15 K (vibrations below 60 cm^-1 counted as 60): 503.9 J/(mol K)
Rotational constants (GHz): 1.588, 0.211, 0.204

NS(=O)(=O)[C@H]1CC[C@@H]([N+](=O)[O-])[C@H](OC(F)(F)F)S1, C6H9F3N2O5S2

Frequencies (harmonic, cm-1): 26, 40, 44, 58, 62, 78, 146, 153, 164, 188, 220, 232, 254, 276, 304, 310, 354, 370, 401, 422, 459, 470, 491, 507, 530, 571, 622, 628, 647, 685, 702, 721, 750, 771, 841, 880, 907, 908, 924, 961, 989, 1084, 1090, 1100, 1108, 1146, 1185, 1187, 1215, 1220, 1242, 1265, 1271, 1298, 1314, 1321, 1356, 1383, 1393, 1403, 1414, 1431, 1485, 1505, 1586, 1621, 3054, 3066, 3094, 3105, 3114, 3126, 3137, 3544, 3662
Zero-point energy: 482.0 kJ/mol
Entropy at 298.15 K (vibrations below 60 cm^-1 counted as 60): 565.5 J/(mol K)
Rotational constants (GHz): 0.517, 0.275, 0.217

NS(=O)(=O)[C@H]1CC[C@@H]([N+](=O)[O-])[C@@H](OC(F)(F)F)S1, C6H9F3N2O5S2

Frequencies (harmonic, cm-1): 29, 42, 52, 62, 66, 88, 143, 168, 172, 196, 231, 247, 267, 292, 306, 352, 367, 399, 432, 468, 474, 482, 495, 505, 516, 525, 612, 622, 637, 661, 709, 723, 742, 770, 832, 872, 890, 897, 924, 964, 992, 1030, 1074, 1088, 1104, 1159, 1172, 1189, 1203, 1226, 1253, 1269, 1289, 1294, 1314, 1325, 1364, 1383, 1390, 1397, 1413, 1425, 1489, 1504, 1588, 1620, 3044, 3076, 3088, 3093, 3101, 3119, 3150, 3546, 3672
Zero-point energy: 482.5 kJ/mol
Entropy at 298.15 K (vibrations below 60 cm^-1 counted as 60): 558.0 J/(mol K)
Rotational constants (GHz): 0.491, 0.321, 0.244

NS(=O)(=O)[C@H]1CC[C@H]1COC1CCCCC1, C11H21NO3S

Frequencies (harmonic, cm-1): 15, 24, 42, 86, 89, 124, 163, 191, 216, 225, 238, 257, 275, 309, 340, 356, 404, 418, 450, 472, 479, 492, 537, 556, 599, 685, 688, 716, 779, 797, 813, 862, 891, 902, 904, 911, 932, 943, 970, 976, 1001, 1032, 1050, 1063, 1074, 1088, 1095, 1108, 1129, 1133, 1135, 1178, 1182, 1200, 1220, 1223, 1243, 1248, 1278, 1280, 1282, 1291, 1294, 1312, 1317, 1344, 1346, 1364, 1373, 1378, 1387, 1388, 1399, 1410, 1445, 1482, 1485, 1492, 1494, 1499, 1502, 1512, 1523, 1580, 2967, 2989, 3018, 3019, 3024, 3025, 3029, 3072, 3073, 3080, 3082, 3085, 3087, 3087, 3091, 3099, 3128, 3131, 3149, 3446, 3608
Zero-point energy: 851.0 kJ/mol
Entropy at 298.15 K (vibrations below 60 cm^-1 counted as 60): 532.5 J/(mol K)
Rotational constants (GHz): 0.947, 0.256, 0.233